**Computed reaction enthalpies from bond strengths (gas phase, 298.15 K, bond dissociation enthalpies in kcal/mol, from a machine-learned potential, ±0.6 kcal/mol)**

C=C(COC)COC=CN + water (O) → methyl hydroperoxide (COO) + C=C(C)COC=CN: ΔH 58.1 kcal/mol
  broken: O-C in C=C(COC)COC=CN 72.6, O-H in water (O) 118.6
  formed: O-O in methyl hydroperoxide (COO) 44.1, C-H in C=C(C)COC=CN 89.0

C=CCNC(=O)CCc1ccccc1 + bromine (BrBr) → BrCc1ccccc1 + C=CCNC(=O)CBr: ΔH -2.5 kcal/mol
  broken: C-C in C=CCNC(=O)CCc1ccccc1 76.6, Br-Br in bromine (BrBr) 46.0
  formed: C-Br in BrCc1ccccc1 58.5, C-Br in C=CCNC(=O)CBr 66.6